Proton affinities, computed (isolated molecules, 298.15 K, from a machine-learned potential, ±0.5 kcal/mol)

**COc1ccnnn1**

ion formed	atom	proton affinity (kcal/mol)
COc1cc[nH+]nn1	N	214.6
COc1ccn[nH+]n1	N	214.5
COc1ccnn[nH+]1	N	209.4
C[OH+]c1ccnnn1	O	167.9

**COc1ccoc1F**

ion formed	atom	proton affinity (kcal/mol)
C[OH+]c1ccoc1F	O	180.0

**COc1cn[nH]n1**

ion formed	atom	proton affinity (kcal/mol)
COc1cn[nH][nH+]1	N	202.9
COc1c[nH+][nH]n1	N	201.6
C[OH+]c1cn[nH]n1	O	175.8